Bond lengths and angles of C[C@@H]([C@@H]1CCNC[C@@H]2CCCC[C@@H]2C1)[C@H]1CN[C@@H]1CN, computed (isolated molecules, atoms numbered as in the SMILES, hydrogens last)

bond     length (Å)
C1-C2    1.530
C2-C3    1.549
C3-C4    1.542
C4-C5    1.533
C5-N6    1.469
N6-C7    1.460
C7-C8    1.530
C8-C9    1.527
C9-C10   1.524
C10-C11  1.524
C11-C12  1.525
C12-C13  1.532
C13-C14  1.539
C2-C15   1.528
C15-C16  1.552
C16-N17  1.478
N17-C18  1.475
C18-C19  1.516
C19-N20  1.461
C14-C3   1.529
C18-C15  1.551
C13-C8   1.533

angle      value (degrees)
C1-C2-C3   108.7
C1-C2-C15  108.9
C3-C2-C15  114.2
C2-C3-C4   110.2
C2-C3-C14  114.1
C4-C3-C14  112.1
C3-C4-C5   117.0
C4-C5-N6   114.9
C5-N6-C7   116.8
N6-C7-C8   114.5
C7-C8-C9   109.6
C7-C8-C13  113.2
C9-C8-C13  111.6
C8-C9-C10  111.8